## Conformers (calculated, isolated molecules, atoms numbered as in the SMILES, hydrogens last, machine-learned potential, ±0.4 kJ/mol)

### C#CCCC(=S)OCF

conformer	shape	energy above the lowest (kJ/mol)
1	C2-C3-C4-C5 69°; C3-C4-C5-S6 24°; C4-C5-O7-C8 -176°; C5-O7-C8-F9 81°	0.0
2	C2-C3-C4-C5 179°; C3-C4-C5-S6 102°; C4-C5-O7-C8 175°; C5-O7-C8-F9 -81°	0.0
3	C2-C3-C4-C5 -59°; C3-C4-C5-S6 128°; C4-C5-O7-C8 180°; C5-O7-C8-F9 82°	0.4
4	C2-C3-C4-C5 -70°; C3-C4-C5-S6 -19°; C4-C5-O7-C8 178°; C5-O7-C8-F9 82°	1.3
5	C2-C3-C4-C5 65°; C3-C4-C5-S6 72°; C4-C5-O7-C8 3°; C5-O7-C8-F9 -77°	23.8

### CN(c1ccc(/C=C/[Si](C)(C)C)cc1)c1cccc(B(O)O)c1

conformer	shape	energy above the lowest (kJ/mol)
1	C1-N2-C3-C4 63°; C5-C6-C7-C8 7°; C7-C8-Si9-C10 2°; C1-N2-C15-C16 7°; C18-C19-B20-O21 175°	0.0
2	C1-N2-C3-C4 -4°; C5-C6-C7-C8 -176°; C7-C8-Si9-C10 1°; C1-N2-C15-C16 115°; C18-C19-B20-O21 -179°	7.4
3	C1-N2-C3-C4 63°; C5-C6-C7-C8 169°; C7-C8-Si9-C10 -122°; C1-N2-C15-C16 -172°; C18-C19-B20-O21 29°	10.3
4	C1-N2-C3-C4 115°; C5-C6-C7-C8 175°; C7-C8-Si9-C10 -3°; C1-N2-C15-C16 -7°; C18-C19-B20-O21 0°	10.4
5	C1-N2-C3-C4 66°; C5-C6-C7-C8 6°; C7-C8-Si9-C10 3°; C1-N2-C15-C16 -171°; C18-C19-B20-O21 31°	10.5

### C=C[C@@H](OC(=O)CCCO)[S@](C)=O

conformer	shape	energy above the lowest (kJ/mol)
1	C1-C2-C3-O4 129°; C2-C3-O4-C5 -162°; C3-O4-C5-O6 12°; O4-C5-C7-C8 52°; C5-C7-C8-C9 60°; hydrogen bond O10-H···O13 2.05 Å	0.0
2	C1-C2-C3-O4 129°; C2-C3-O4-C5 -161°; C3-O4-C5-O6 4°; O4-C5-C7-C8 90°; C5-C7-C8-C9 50°; hydrogen bond O10-H···O6 2.23 Å	0.5
3	C1-C2-C3-O4 129°; C2-C3-O4-C5 -161°; C3-O4-C5-O6 3°; O4-C5-C7-C8 -167°; C5-C7-C8-C9 -68°; hydrogen bond O10-H···O6 1.90 Å	4.6
4	C1-C2-C3-O4 153°; C2-C3-O4-C5 -136°; C3-O4-C5-O6 6°; O4-C5-C7-C8 51°; C5-C7-C8-C9 62°	5.0
5	C1-C2-C3-O4 129°; C2-C3-O4-C5 -161°; C3-O4-C5-O6 3°; O4-C5-C7-C8 43°; C5-C7-C8-C9 60°	5.5

### C[Si](C)(C)[C@@H]1O[C@@H](S(C)(=O)=O)C[C@H]1C(=O)O

conformer	shape	energy above the lowest (kJ/mol)
1	C1-Si2-C5-O6 179°; O6-C7-S8-C9 -50°; C12-C13-C14-O15 -126°; C13-C14-O16-H34 1°; hydrogen bond O16-H···O11 1.82 Å	0.0
2	C1-Si2-C5-O6 -178°; O6-C7-S8-C9 -57°; C12-C13-C14-O15 -121°; C13-C14-O16-H34 180°	3.5
3	C1-Si2-C5-O6 -67°; O6-C7-S8-C9 -56°; C12-C13-C14-O15 95°; C13-C14-O16-H34 178°	4.1
4	C1-Si2-C5-O6 58°; O6-C7-S8-C9 -49°; C12-C13-C14-O15 148°; C13-C14-O16-H34 -179°	4.5